Reaction enthalpies from bond strengths, computed (isolated molecules, 298.15 K, bond dissociation enthalpies in kJ/mol, ±2 kJ/mol)

CSC=NOC(=O)CCC(C)=O + F (hydrogen fluoride) -> CC(=O)CCF + CSC=NOC=O; broken C-C in CSC=NOC(=O)CCC(C)=O 387, F-H in F (hydrogen fluoride) 570; formed C-F in CC(=O)CCF 470, C-H in CSC=NOC=O 408; ΔH 957 - 878 = 79 kJ/mol